Bond lengths and angles, computed (gas phase, atoms numbered as in the SMILES, hydrogens last)

CP(C)[C@@H]1CO[C@@H]1NC(=O)[C@H]1C[C@H](F)S[C@@H]2CO[C@@H](CCO)C[C@@H]12:

bond: length (Å)
C1-P2: 1.835
P2-C3: 1.835
P2-C4: 1.840
C4-C5: 1.537
C5-O6: 1.443
O6-C7: 1.441
C7-N8: 1.424
N8-C9: 1.366
C9=O10: 1.218
C9-C11: 1.522
C11-C12: 1.537
C12-C13: 1.509
C13-F14: 1.398
C13-S15: 1.792
S15-C16: 1.823
C16-C17: 1.525
C17-O18: 1.415
O18-C19: 1.428
C19-C20: 1.516
C20-C21: 1.521
C21-O22: 1.413
C19-C23: 1.518
C23-C24: 1.529
C7-C4: 1.546
C24-C11: 1.546
C24-C16: 1.525
C1-H25: 1.091
C1-H26: 1.089
C1-H27: 1.089
C3-H28: 1.091
C3-H29: 1.089
C3-H30: 1.090
C4-H31: 1.090
C5-H32: 1.091
C5-H33: 1.090
C7-H34: 1.088
N8-H35: 1.007
C11-H36: 1.092
C12-H37: 1.091
C12-H38: 1.090
C13-H39: 1.088
C16-H40: 1.091
C17-H41: 1.089
C17-H42: 1.096
C19-H43: 1.100
C20-H44: 1.093
C20-H45: 1.092
C21-H46: 1.097
C21-H47: 1.089
O22-H48: 0.963
C23-H49: 1.093
C23-H50: 1.094
C24-H51: 1.094

angle: value (degrees)
C1-P2-C3: 99.6
C1-P2-C4: 98.3
C3-P2-C4: 99.2
P2-C4-C5: 114.4
P2-C4-C7: 115.9
C5-C4-C7: 84.5
C4-C5-O6: 91.6
C5-O6-C7: 91.9
O6-C7-N8: 112.0
O6-C7-C4: 91.3
N8-C7-C4: 118.5
C7-N8-C9: 122.7
N8-C9-O10: 123.0
N8-C9-C11: 115.2

CP(C)[C@@H]1CO[C@@H]1NC(=O)[C@H]1C[C@H](F)S[C@H]2CO[C@@H](CCO)C[C@H]21:

bond: length (Å)
C1-P2: 1.839
P2-C3: 1.834
P2-C4: 1.851
C4-C5: 1.534
C5-O6: 1.445
O6-C7: 1.456
C7-N8: 1.411
N8-C9: 1.376
C9=O10: 1.215
C9-C11: 1.518
C11-C12: 1.524
C12-C13: 1.513
C13-F14: 1.398
C13-S15: 1.790
S15-C16: 1.817
C16-C17: 1.522
C17-O18: 1.412
O18-C19: 1.432
C19-C20: 1.515
C20-C21: 1.521
C21-O22: 1.414
C19-C23: 1.521
C23-C24: 1.526
C7-C4: 1.541
C24-C11: 1.541
C24-C16: 1.528
C1-H25: 1.090
C1-H26: 1.089
C1-H27: 1.090
C3-H28: 1.089
C3-H29: 1.091
C3-H30: 1.089
C4-H31: 1.090
C5-H32: 1.092
C5-H33: 1.088
C7-H34: 1.090
N8-H35: 1.009
C11-H36: 1.093
C12-H37: 1.088
C12-H38: 1.090
C13-H39: 1.089
C16-H40: 1.092
C17-H41: 1.089
C17-H42: 1.097
C19-H43: 1.101
C20-H44: 1.093
C20-H45: 1.092
C21-H46: 1.089
C21-H47: 1.097
O22-H48: 0.963
C23-H49: 1.092
C23-H50: 1.091
C24-H51: 1.095

angle: value (degrees)
C1-P2-C3: 99.3
C1-P2-C4: 102.8
C3-P2-C4: 97.8
P2-C4-C5: 118.9
P2-C4-C7: 116.6
C5-C4-C7: 84.0
C4-C5-O6: 90.9
C5-O6-C7: 90.3
O6-C7-N8: 115.4
O6-C7-C4: 90.2
N8-C7-C4: 119.3
C7-N8-C9: 128.3
N8-C9-O10: 119.8
N8-C9-C11: 117.9

COCCOc1ncnnc1NC(=O)N[C@@H]1CN[C@@]2(N)CCC[C@@H]12:

bond: length (Å)
C1-O2: 1.410
O2-C3: 1.403
C3-C4: 1.500
C4-O5: 1.438
O5-C6: 1.328
C6:N7: 1.296
N7:C8: 1.359
C8:N9: 1.307
N9:N10: 1.356
N10:C11: 1.314
C11-N12: 1.367
N12-C13: 1.411
C13=O14: 1.217
C13-N15: 1.343
N15-C16: 1.454
C16-C17: 1.532
C17-N18: 1.463
N18-C19: 1.481
C19-N20: 1.446
C19-C21: 1.534
C21-C22: 1.524
C22-C23: 1.529
C23-C24: 1.533
C11:C6: 1.434
C24-C16: 1.531
C24-C19: 1.566
C1-H25: 1.094
C1-H26: 1.094
C1-H27: 1.085
C3-H28: 1.097
C3-H29: 1.096
C4-H30: 1.088
C4-H31: 1.089
C8-H32: 1.080
N12-H33: 1.007
N15-H34: 1.013
C16-H35: 1.090
C17-H36: 1.089
C17-H37: 1.091
N18-H38: 1.014
N20-H39: 1.013
N20-H40: 1.013
C21-H41: 1.092
C21-H42: 1.089
C22-H43: 1.089
C22-H44: 1.091
C23-H45: 1.088
C23-H46: 1.094
C24-H47: 1.088

angle: value (degrees)
C1-O2-C3: 111.7
O2-C3-C4: 108.7
C3-C4-O5: 107.2
C4-O5-C6: 116.5
O5-C6-N7: 122.8
O5-C6-C11: 116.0
N7-C6-C11: 121.3
C6-N7-C8: 114.8
N7-C8-N9: 126.9
C8-N9-N10: 117.9
N9-N10-C11: 119.4
N10-C11-N12: 122.3
N10-C11-C6: 119.7
N12-C11-C6: 118.0

COCCOc1ncnnc1NC(=O)N[C@@H]1CN[C@@]2(N)CCC[C@H]12:

bond: length (Å)
C1-O2: 1.411
O2-C3: 1.405
C3-C4: 1.516
C4-O5: 1.438
O5-C6: 1.331
C6:N7: 1.296
N7:C8: 1.359
C8:N9: 1.307
N9:N10: 1.354
N10:C11: 1.313
C11-N12: 1.368
N12-C13: 1.408
C13=O14: 1.218
C13-N15: 1.345
N15-C16: 1.453
C16-C17: 1.573
C17-N18: 1.487
N18-C19: 1.465
C19-N20: 1.457
C19-C21: 1.517
C21-C22: 1.559
C22-C23: 1.563
C23-C24: 1.518
C11:C6: 1.433
C24-C16: 1.520
C24-C19: 1.527
C1-H25: 1.094
C1-H26: 1.093
C1-H27: 1.085
C3-H28: 1.087
C3-H29: 1.098
C4-H30: 1.086
C4-H31: 1.088
C8-H32: 1.080
N12-H33: 1.007
N15-H34: 1.014
C16-H35: 1.089
C17-H36: 1.089
C17-H37: 1.087
N18-H38: 1.014
N20-H39: 1.013
N20-H40: 1.013
C21-H41: 1.091
C21-H42: 1.089
C22-H43: 1.089
C22-H44: 1.087
C23-H45: 1.089
C23-H46: 1.089
C24-H47: 1.095

angle: value (degrees)
C1-O2-C3: 113.6
O2-C3-C4: 113.9
C3-C4-O5: 111.5
C4-O5-C6: 117.3
O5-C6-N7: 123.0
O5-C6-C11: 115.9
N7-C6-C11: 121.1
C6-N7-C8: 114.9
N7-C8-N9: 126.9
C8-N9-N10: 117.8
N9-N10-C11: 119.4
N10-C11-N12: 122.0
N10-C11-C6: 119.9
N12-C11-C6: 118.1

COCCOc1ncnnc1NC(=O)N[C@@H]1CN[C@]2(N)CCC[C@@H]12:

bond: length (Å)
C1-O2: 1.411
O2-C3: 1.403
C3-C4: 1.500
C4-O5: 1.438
O5-C6: 1.329
C6:N7: 1.296
N7:C8: 1.360
C8:N9: 1.307
N9:N10: 1.355
N10:C11: 1.313
C11-N12: 1.367
N12-C13: 1.412
C13=O14: 1.217
C13-N15: 1.345
N15-C16: 1.451
C16-C17: 1.557
C17-N18: 1.486
N18-C19: 1.449
C19-N20: 1.469
C19-C21: 1.523
C21-C22: 1.560
C22-C23: 1.564
C23-C24: 1.514
C11:C6: 1.434
C24-C16: 1.514
C24-C19: 1.529
C1-H25: 1.085
C1-H26: 1.094
C1-H27: 1.094
C3-H28: 1.096
C3-H29: 1.097
C4-H30: 1.089
C4-H31: 1.088
C8-H32: 1.080
N12-H33: 1.007
N15-H34: 1.013
C16-H35: 1.091
C17-H36: 1.088
C17-H37: 1.092
N18-H38: 1.010
N20-H39: 1.012
N20-H40: 1.012
C21-H41: 1.089
C21-H42: 1.088
C22-H43: 1.090
C22-H44: 1.088
C23-H45: 1.088
C23-H46: 1.091
C24-H47: 1.092

angle: value (degrees)
C1-O2-C3: 111.6
O2-C3-C4: 108.8
C3-C4-O5: 107.1
C4-O5-C6: 116.5
O5-C6-N7: 122.8
O5-C6-C11: 115.9
N7-C6-C11: 121.3
C6-N7-C8: 114.7
N7-C8-N9: 127.0
C8-N9-N10: 117.9
N9-N10-C11: 119.4
N10-C11-N12: 122.3
N10-C11-C6: 119.8
N12-C11-C6: 117.9

O=C(Nc1ccc2c(c1)CCCS2)c1cncc2ocnc12:

bond: length (Å)
O1=C2: 1.219
C2-N3: 1.359
N3-C4: 1.406
C4:C5: 1.398
C5:C6: 1.380
C6:C7: 1.400
C7:C8: 1.396
C8:C9: 1.399
C8-C10: 1.511
C10-C11: 1.520
C11-C12: 1.518
C12-S13: 1.804
C2-C14: 1.499
C14:C15: 1.394
C15:N16: 1.344
N16:C17: 1.332
C17:C18: 1.382
C18:O19: 1.372
O19:C20: 1.352
C20:N21: 1.289
N21:C22: 1.399
C9:C4: 1.390
C22:C14: 1.395
S13-C7: 1.762
C22:C18: 1.385
N3-H23: 1.011
C5-H24: 1.083
C6-H25: 1.082
C9-H26: 1.078
C10-H27: 1.094
C10-H28: 1.090
C11-H29: 1.091
C11-H30: 1.091
C12-H31: 1.090
C12-H32: 1.089
C15-H33: 1.081
C17-H34: 1.081
C20-H35: 1.076

angle: value (degrees)
O1-C2-N3: 125.1
O1-C2-C14: 120.6
N3-C2-C14: 114.2
C2-N3-C4: 127.9
N3-C4-C5: 116.8
N3-C4-C9: 124.0
C5-C4-C9: 119.2
C4-C5-C6: 120.0
C5-C6-C7: 121.0
C6-C7-C8: 119.3
C6-C7-S13: 115.8
C8-C7-S13: 124.8
C7-C8-C9: 119.3
C7-C8-C10: 123.2